Isomers, computed (gas phase, 298.15 K)

**C11H12F3N (±0.2 kcal/mol)**

isomer: enthalpy above the lowest of these (kcal/mol)
- NC/C=C/Cc1ccc(C(F)(F)F)cc1: 0.0
- NC/C=C\Cc1ccc(C(F)(F)F)cc1: 1.9

**C10H10N2O3S (±0.3 kcal/mol)**

- C[S@@](=O)/C=C/C=N/c1ccc([N+](=O)[O-])cc1: 0.0
- C[S@@](=O)/C=C\C=N\c1ccc([N+](=O)[O-])cc1: 1.3
- C[S@@](=O)/C=C/C=N\c1ccc([N+](=O)[O-])cc1: 2.1
- C[S@@](=O)/C=C\C=N/c1ccc([N+](=O)[O-])cc1: 4.8

**C9H12BrN3OS (±0.7 kcal/mol)**

- CC(C)(C/C(Br)=C\C(N)=O)c1cnns1: 0.0
- O[C@@H](C[C@H]1SCC[C@@H]1Br)c1cnnnc1: 29.1

**C5H8ClNO (±0.18 kcal/mol)**

- CC(=O)NC/C=C\Cl: 0.0
- CC(=O)NC/C=C/Cl: 0.6

**C14H14F3N3O2 (±0.3 kcal/mol)**

- CC(C)(C/N=C/c1cccnc1)c1nocc1OC(F)(F)F: 0.0
- CC(C)(C/N=C\c1cccnc1)c1nocc1OC(F)(F)F: 5.2

**C6H9BO3 (±0.2 kcal/mol)**

- C=C/C=C/[C@@H](C=O)B(O)O: 0.0
- C=C/C=C\[C@@H](C=O)B(O)O: 1.3

**C10H14S (±0.2 kcal/mol)**

- C#C[C@@H]1CS[C@@H]2CCCC[C@@H]12: 0.0
- C#C[C@@H]1CS[C@@H]2CCCC[C@H]12: 0.5
- C#C[C@@H]1CS[C@H]2CCCC[C@@H]12: 0.6
- C#C[C@@H]1CS[C@H]2CCCC[C@H]12: 0.7

**C4H8BNO3S (±0.2 kcal/mol)**

- C[S@@](=O)/N=C/C=C/B(O)O: 0.0
- C[S@@](=O)/N=C/C=C\B(O)O: 1.9
- C[S@@](=O)/N=C\C=C\B(O)O: 4.0
- C[S@@](=O)/N=C\C=C/B(O)O: 10.8